Computed tautomeric equilibria (isolated molecules, 298.15 K, ±0.3 to 0.7 kcal/mol)

| tautomer A | tautomer B | ΔH (A to B) (kcal/mol) | ΔG (A to B) (kcal/mol) |
| --- | --- | --- | --- |
| O=C=CC=CCl | OC#CC=CCl | 32.0 | 31.1 |
| NC(=O)C=CC(=O)OCc1ccc(F)cc1 | N=C(O)C=CC(=O)OCc1ccc(F)cc1 | 10.6 | 11.4 |